Calculated bonds broken and formed (isolated molecules, 298.15 K, bond dissociation enthalpies in kJ/mol, ±3 kJ/mol)

CSc1ccc(-c2ccc(N)cc2)cc1 + ClCl -> CSc1ccc(-c2ccc(Cl)cc2)cc1 + NCl: ΔH 15.3 kJ/mol
  broken: C-N in CSc1ccc(-c2ccc(N)cc2)cc1 436.5, Cl-Cl in ClCl 242.0
  formed: C-Cl in CSc1ccc(-c2ccc(Cl)cc2)cc1 406.8, N-Cl in NCl 256.4

NCOC(=O)C(N)S + O -> NC(S)C(=O)OCO + N: ΔH 9.2 kJ/mol
  broken: C-N in NCOC(=O)C(N)S 385.8, O-H in O 496.4
  formed: C-O in NC(S)C(=O)OCO 424.4, N-H in N 448.6

N#Cc1ccc2ccc(C(F)(F)F)cc2n1 + [H][H] -> N#Cc1ccc2ccccc2n1 + FC(F)F: ΔH -25.3 kJ/mol
  broken: C-C in N#Cc1ccc2ccc(C(F)(F)F)cc2n1 458.6, H-H in [H][H] 435.4
  formed: C-H in N#Cc1ccc2ccccc2n1 473.2, C-H in FC(F)F 446.1